## Conformers (computed, gas phase, atoms numbered as in the SMILES, hydrogens last, from a machine-learned potential, ±0.1 kcal/mol)

### C#CC/N=C\CCO

conformer: shape | ΔE (kcal/mol)
- 1: C2-C3-N4-C5 -73°; N4-C5-C6-C7 122°; C5-C6-C7-O8 -55°; C6-C7-O8-H17 -37° | 0.00
- 2: C2-C3-N4-C5 -77°; N4-C5-C6-C7 -103°; C5-C6-C7-O8 63°; C6-C7-O8-H17 -68° | 0.31
- 3: C2-C3-N4-C5 78°; N4-C5-C6-C7 104°; C5-C6-C7-O8 -68°; C6-C7-O8-H17 175° | 0.66
- 4: C2-C3-N4-C5 -69°; N4-C5-C6-C7 112°; C5-C6-C7-O8 174°; C6-C7-O8-H17 69° | 0.94

17
C#CC/N=C\CCO conformer 1, 0.00 kcal/mol
C -1.358 2.092 -0.945
C -0.192 1.790 -0.891
C 1.222 1.413 -0.832
N 1.451 0.012 -1.210
C 1.104 -0.895 -0.390
C 0.442 -0.764 0.952
C -0.876 -1.529 0.974
O -1.746 -1.140 -0.070
H -2.381 2.372 -1.014
H 1.611 1.631 0.165
H 1.773 2.034 -1.535
H 1.289 -1.918 -0.715
H 0.265 0.277 1.216
H 1.100 -1.191 1.713
H -0.692 -2.595 0.834
H -1.352 -1.399 1.950
H -1.662 -0.191 -0.203

17
C#CC/N=C\CCO conformer 2, 0.31 kcal/mol
C 2.362 -2.089 0.981
C 2.087 -0.997 0.553
C 1.728 0.327 0.044
N 0.829 1.040 0.965
C -0.396 0.696 0.986
C -1.104 -0.330 0.149
C -1.914 0.365 -0.943
O -1.088 1.084 -1.844
H 2.610 -3.050 1.357
H 1.286 0.226 -0.950
H 2.631 0.926 -0.055
H -1.028 1.256 1.676
H -0.410 -1.036 -0.300
H -1.789 -0.891 0.789
H -2.664 1.024 -0.496
H -2.436 -0.376 -1.543
H -0.702 1.824 -1.370

17
C#CC/N=C\CCO conformer 3, 0.66 kcal/mol
C -3.092 -1.200 0.016
C -1.925 -1.434 -0.174
C -0.505 -1.691 -0.415
N 0.026 -0.866 -1.509
C 0.287 0.352 -1.258
C 0.121 1.117 0.027
C 1.459 1.336 0.708
O 1.922 0.065 1.144
H -4.122 -1.004 0.179
H -0.381 -2.732 -0.707
H 0.061 -1.535 0.506
H 0.704 0.923 -2.087
H -0.556 0.615 0.714
H -0.310 2.091 -0.211
H 2.169 1.786 0.008
H 1.336 2.014 1.556
H 2.805 0.162 1.502

17
C#CC/N=C\CCO conformer 4, 0.94 kcal/mol
C -0.281 -1.448 -2.164
C 0.132 -0.329 -1.989
C 0.647 1.022 -1.759
N 1.595 1.090 -0.640
C 1.146 0.922 0.538
C -0.249 0.607 0.991
C -0.307 -0.802 1.578
O -1.577 -1.095 2.133
H -0.633 -2.435 -2.332
H -0.191 1.706 -1.605
H 1.172 1.353 -2.652
H 1.888 0.992 1.333
H -0.538 1.312 1.773
H -0.966 0.687 0.175
H 0.404 -0.893 2.397
H -0.035 -1.529 0.810
H -2.208 -1.159 1.414

### COC(=O)N/C(=C/n1nnc(C(F)F)n1)n1ncnn1

- 1: C1-O2-C3-O4 -1°; O2-C3-N5-C6 171°; C3-N5-C6-C7 6°; C6-C7-N8-N9 -140°; N10-C11-C12-F13 -125° | 0.00
- 2: C1-O2-C3-O4 0°; O2-C3-N5-C6 -172°; C3-N5-C6-C7 -8°; C6-C7-N8-N9 -55°; N10-C11-C12-F13 125° | 0.09
- 3: C1-O2-C3-O4 1°; O2-C3-N5-C6 -171°; C3-N5-C6-C7 -8°; C6-C7-N8-N9 146°; N10-C11-C12-F13 -124° | 0.26
- 4: C1-O2-C3-O4 -1°; O2-C3-N5-C6 172°; C3-N5-C6-C7 5°; C6-C7-N8-N9 -140°; N10-C11-C12-F13 62° | 0.61

### COC(=O)N/C(=C\n1nnc(C(F)F)n1)n1ncnn1

- 1: C1-O2-C3-O4 -1°; O2-C3-N5-C6 178°; C3-N5-C6-C7 44°; C6-C7-N8-N9 30°; N10-C11-C12-F13 -61° | 0.00
- 2: C1-O2-C3-O4 1°; O2-C3-N5-C6 175°; C3-N5-C6-C7 49°; C6-C7-N8-N9 -161°; N10-C11-C12-F13 -58° | 0.04
- 3: C1-O2-C3-O4 1°; O2-C3-N5-C6 -177°; C3-N5-C6-C7 -43°; C6-C7-N8-N9 -31°; N10-C11-C12-F13 -59° | 0.57
- 4: C1-O2-C3-O4 7°; O2-C3-N5-C6 2°; C3-N5-C6-C7 49°; C6-C7-N8-N9 -165°; N10-C11-C12-F13 112° | 0.76
- 5: C1-O2-C3-O4 6°; O2-C3-N5-C6 5°; C3-N5-C6-C7 46°; C6-C7-N8-N9 -159°; N10-C11-C12-F13 -47° | 1.12

### C=CCCOS(=O)(=O)c1ccccc1

- 1: C1-C2-C3-C4 -119°; C2-C3-C4-O5 68°; C3-C4-O5-S6 -151°; C4-O5-S6-O7 -172°; O5-S6-C9-C10 -109° | 0.00
- 2: C1-C2-C3-C4 -120°; C2-C3-C4-O5 67°; C3-C4-O5-S6 -160°; C4-O5-S6-O7 -42°; O5-S6-C9-C10 -115° | 0.00
- 3: C1-C2-C3-C4 -116°; C2-C3-C4-O5 -176°; C3-C4-O5-S6 -177°; C4-O5-S6-O7 -40°; O5-S6-C9-C10 75° | 0.15
- 4: C1-C2-C3-C4 -114°; C2-C3-C4-O5 -174°; C3-C4-O5-S6 -94°; C4-O5-S6-O7 41°; O5-S6-C9-C10 -70° | 0.46
- 5: C1-C2-C3-C4 121°; C2-C3-C4-O5 -66°; C3-C4-O5-S6 171°; C4-O5-S6-O7 -65°; O5-S6-C9-C10 85° | 1.32

### CC(=O)Oc1ccc2ccc(C(C)C)cc2n1

- 1: C1-C2-O4-C5 -178°; C2-O4-C5-C6 -63°; C10-C11-C12-C13 -64° | 0.00
- 2: C1-C2-O4-C5 -179°; C2-O4-C5-C6 -68°; C10-C11-C12-C13 63° | 0.00
- 3: C1-C2-O4-C5 -179°; C2-O4-C5-C6 -68°; C10-C11-C12-C13 -117° | 0.41
- 4: C1-C2-O4-C5 -174°; C2-O4-C5-C6 -100°; C10-C11-C12-C13 -129° | 0.58
- 5: C1-C2-O4-C5 29°; C2-O4-C5-C6 -148°; C10-C11-C12-C13 -62° | 2.14

### CS(=O)(=O)[SiH2]OCC=O

- 1: C1-S2-Si5-O6 119°; S2-Si5-O6-C7 -42°; Si5-O6-C7-C8 -33°; O6-C7-C8-O9 4° | 0.00
- 2: C1-S2-Si5-O6 106°; S2-Si5-O6-C7 50°; Si5-O6-C7-C8 22°; O6-C7-C8-O9 -3° | 1.10
- 3: C1-S2-Si5-O6 71°; S2-Si5-O6-C7 47°; Si5-O6-C7-C8 -98°; O6-C7-C8-O9 1° | 1.38

17
CS(=O)(=O)[SiH2]OCC=O conformer 1, 0.00 kcal/mol
C 0.934 2.064 0.709
S -0.464 1.040 1.082
O 0.030 -0.127 1.789
O -1.443 1.888 1.723
Si -1.341 0.291 -0.822
O -1.262 -1.333 -0.841
C -0.245 -2.206 -0.444
C 1.123 -1.637 -0.658
O 1.293 -0.508 -1.054
H 0.595 2.924 0.137
H 1.316 2.380 1.678
H 1.673 1.486 0.164
H -0.743 1.019 -1.948
H -2.767 0.602 -0.686
H -0.337 -2.451 0.618
H -0.332 -3.132 -1.017
H 1.970 -2.301 -0.429

17
CS(=O)(=O)[SiH2]OCC=O conformer 2, 1.10 kcal/mol
C 0.829 -0.137 -2.579
S 1.103 -0.125 -0.825
O 2.447 0.352 -0.613
O 0.728 -1.443 -0.345
Si -0.421 1.283 -0.007
O -1.595 0.423 0.736
C -1.448 -0.595 1.684
C -0.126 -0.502 2.381
O 0.680 0.338 2.056
H 1.542 -0.858 -2.974
H 1.027 0.853 -2.980
H -0.190 -0.454 -2.784
H 0.198 2.428 0.661
H -1.097 1.750 -1.234
H -1.512 -1.578 1.208
H -2.247 -0.519 2.424
H 0.080 -1.215 3.191

17
CS(=O)(=O)[SiH2]OCC=O conformer 3, 1.38 kcal/mol
C 0.302 -2.090 -0.878
S 1.152 -0.545 -0.999
O 1.751 -0.271 0.295
O 1.993 -0.593 -2.172
Si -0.301 1.085 -1.303
O -1.150 1.361 0.051
C -0.618 1.502 1.345
C -0.719 0.225 2.138
O -1.187 -0.800 1.715
H -0.165 -2.307 -1.835
H 1.074 -2.826 -0.656
H -0.423 -2.032 -0.070
H -1.247 0.738 -2.367
H 0.622 2.177 -1.644
H 0.434 1.802 1.339
H -1.184 2.272 1.874
H -0.333 0.302 3.169